Electron affinities of radicals, computed (isolated molecules, 298.15 K, ±0.03 eV):

| radical | anion | electron affinity (eV) |
| --- | --- | --- |
| CC[C](NC(=O)c1ccccc1)C(N)=O | CC[C-](NC(=O)c1ccccc1)C(N)=O | 1.841 |
| CCC([N]C(=O)c1ccccc1)C(N)=O | CCC([N-]C(=O)c1ccccc1)C(N)=O | 3.461 |
| CCC(NC(=O)c1ccccc1)C([NH])=O | CCC(NC(=O)c1ccccc1)C([NH-])=O | 3.501 |